**Calculated conformers of ONc1cc[nH]c1COc1cc(C[C@@H]2CCCC[C@@H](Cl)C2)cnn1 (isolated molecules, atoms numbered as in the SMILES, hydrogens last, machine-learned potential, ±0.4 kJ/mol)**

conformer: shape | ΔE (kJ/mol)
1: H25-O1-N2-C3 -121°; O1-N2-C3-C4 99°; N6-C7-C8-O9 84°; C7-C8-O9-C10 -78°; C8-O9-C10-C11 -177°; hydrogen bond N6-H···N24 2.21 Å | 0.00
2: H25-O1-N2-C3 124°; O1-N2-C3-C4 -18°; N6-C7-C8-O9 75°; C7-C8-O9-C10 75°; C8-O9-C10-C11 -176°; hydrogen bond N2-H···N24 2.12 Å | 3.78
3: H25-O1-N2-C3 117°; O1-N2-C3-C4 80°; N6-C7-C8-O9 -84°; C7-C8-O9-C10 77°; C8-O9-C10-C11 180°; hydrogen bond N6-H···N24 2.22 Å | 4.38
4: H25-O1-N2-C3 -70°; O1-N2-C3-C4 -61°; N6-C7-C8-O9 70°; C7-C8-O9-C10 69°; C8-O9-C10-C11 -173°; hydrogen bond O1-H···N23 2.30 Å | 7.54
5: H25-O1-N2-C3 -115°; O1-N2-C3-C4 -74°; N6-C7-C8-O9 82°; C7-C8-O9-C10 -78°; C8-O9-C10-C11 -178°; hydrogen bond N6-H···N24 2.21 Å | 7.85